Distorted molecules, computed forces (kJ/mol/nm, ±9) and positions (nm). Atoms in the order of the SMILES, hydrogens last

C/[N+]([O-])=C/CO

Energy above the relaxed shape: 552.1 kJ/mol

atom,Fx (kJ/mol/nm),Fy (kJ/mol/nm),Fz (kJ/mol/nm),x (nm),y (nm),z (nm)
C1,-354,-3335,7868,0.0524,-0.1567,-0.1157
N2,-2028,-17205,-3677,0.0165,-0.0598,0.0073
O3,-1809,348,3769,-0.0641,-0.1290,0.0702
C4,2120,18225,-257,0.0361,0.0471,-0.0208
C5,-5177,-14240,7181,-0.0112,0.1592,0.0746
O6,2672,-1867,-1196,-0.1678,0.1478,0.1084
H7,-1802,776,-1722,0.1105,-0.2350,-0.0448
H8,4054,2507,-4241,0.1286,-0.1318,-0.1680
H9,-782,-254,-708,-0.0406,-0.1919,-0.1485
H10,266,-188,-655,0.1069,0.0785,-0.0936
H11,280,2169,-3147,0.0182,0.1107,0.1905
H12,2891,10823,-2922,0.0130,0.2403,0.0470
H13,-331,2242,-291,-0.1680,0.0457,0.1232

CS/C=N/Cc1ccc(Cl)cc1

Energy above the relaxed shape: 13.3 kJ/mol

atom,Fx (kJ/mol/nm),Fy (kJ/mol/nm),Fz (kJ/mol/nm),x (nm),y (nm),z (nm)
C1,20,16,16,-0.2882,-0.1772,0.1952
S2,-20,-5,-4,-0.3137,-0.2399,0.0289
C3,55,3,-38,-0.1582,-0.2049,-0.0406
N4,-74,6,131,-0.0629,-0.1503,0.0227
C5,304,1017,2937,0.0601,-0.1281,-0.0520
C6,22,3,80,0.0984,0.0176,-0.0505
C7,-20,-39,-17,0.1308,0.0836,-0.1686
C8,7,20,-6,0.1686,0.2175,-0.1679
C9,-1,-7,-24,0.1732,0.2854,-0.0472
Cl10,-1,13,7,0.2201,0.4521,-0.0450
C11,-2,3,38,0.1405,0.2219,0.0720
C12,-4,19,-4,0.1034,0.0883,0.0696
H13,-3,-12,-3,-0.2650,-0.0712,0.1919
H14,-4,0,0,-0.3812,-0.1940,0.2489
H15,-6,3,-6,-0.2068,-0.2306,0.2432
H16,-20,-6,-2,-0.1515,-0.2355,-0.1455
H17,-273,-1059,-3176,0.0528,-0.1600,-0.1476
H18,11,25,76,0.1388,-0.1864,-0.0036
H19,8,8,3,0.1265,0.0304,-0.2627
H20,-1,-3,4,0.1938,0.2687,-0.2596
H21,4,-4,-10,0.1442,0.2770,0.1649
H22,-2,-2,-2,0.0768,0.0382,0.1617